Calculated positions (nm), a relaxed molecule. Atoms in the order of the SMILES, hydrogens last

# C=CNC(=O)NC(=O)O

Positions:
C1 -0.1456 -0.1714 -0.1996
C2 -0.0786 -0.0578 -0.1812
N3 -0.0257 -0.0194 -0.0579
C4 0.0402 0.0979 -0.0432
O5 0.0603 0.1796 -0.1303
N6 0.0883 0.1238 0.0867
C7 0.0781 0.0459 0.1980
O8 0.0241 -0.0621 0.2057
O9 0.1377 0.1065 0.3021
H10 -0.1631 -0.2412 -0.1191
H11 -0.1838 -0.1956 -0.2974
H12 -0.0600 0.0134 -0.2600
H13 -0.0351 -0.0783 0.0238
H14 0.1363 0.2119 0.0949
H15 0.1270 0.0471 0.3772